**Enthalpies of isomers (computed, isolated molecules, 298.15 K, ±1.2 kJ/mol)**

C14H19ClN4O2

isomer: enthalpy above the lowest of these (kJ/mol)
CC(=O)[C@H]1c2c(CN)cncc2C[C@](N)(C(=O)CN)[C@@H]1Cl: 2.4
CC(=O)[C@H]1c2c(CN)cncc2C[C@@](N)(C(=O)CN)[C@@H]1Cl: 0.0
CC(=O)[C@H]1c2c(CN)cncc2C[C@@](N)(C(=O)CN)[C@H]1Cl: 14.3
CC(=O)[C@H]1c2c(CN)cncc2C[C@](N)(C(=O)CN)[C@H]1Cl: 5.7

C15H18

C#C[C@@H]1CC[C@H](Cc2ccccc2)CC1: 6.4
C#C[C@@H]1CC[C@@H](Cc2ccccc2)CC1: 0.0